## Computed conformers (gas phase, atoms numbered as in the SMILES, hydrogens last, from a machine-learned potential, ±0.004 eV)

### CC(=O)N(C(N)=O)c1cccnc1C(N)=O

conformer: shape, ΔE (eV)
1: C1-C2-N4-C5 -169°; C2-N4-C5-N6 -14°; N4-C5-N6-H20 172°; C2-N4-C8-C9 97°; N12-C13-C14-N15 16°; hydrogen bond N6-H···O3 1.84 Å, 0.000
2: C1-C2-N4-C5 -172°; C2-N4-C5-N6 -11°; N4-C5-N6-H20 175°; C2-N4-C8-C9 91°; N12-C13-C14-N15 102°; hydrogen bond N6-H···O3 1.84 Å; hydrogen bond N15-H···O7 2.22 Å, 0.106

### FC(F)(F)CCc1cccc(C(F)(F)F)c1

1: F1-C2-C5-C6 -60°; C2-C5-C6-C7 -179°; C5-C6-C7-C8 90°; C10-C11-C12-F13 -28°, 0.000
2: F1-C2-C5-C6 -60°; C2-C5-C6-C7 -180°; C5-C6-C7-C8 92°; C10-C11-C12-F13 -20°, 0.000
3: F1-C2-C5-C6 -180°; C2-C5-C6-C7 -180°; C5-C6-C7-C8 -89°; C10-C11-C12-F13 -112°, 0.000
4: F1-C2-C5-C6 67°; C2-C5-C6-C7 -71°; C5-C6-C7-C8 105°; C10-C11-C12-F13 91°, 0.042
5: F1-C2-C5-C6 -173°; C2-C5-C6-C7 -70°; C5-C6-C7-C8 105°; C10-C11-C12-F13 38°, 0.043

### C/C(=N/O)c1nc(F)c(NC(=O)NC#N)nc1C(F)(F)F

1: C2-N3-O4-H25 -179°; C1-C2-C5-N6 61°; C7-C9-N10-C11 -177°; C9-N10-C11-O12 179°; N10-C11-N13-C14 179°; hydrogen bond N13-H···N16 1.91 Å, 0.000
2: C2-N3-O4-H25 -179°; C1-C2-C5-N6 57°; C7-C9-N10-C11 53°; C9-N10-C11-O12 -5°; N10-C11-N13-C14 0°, 0.194
3: C2-N3-O4-H25 179°; C1-C2-C5-N6 -66°; C7-C9-N10-C11 55°; C9-N10-C11-O12 -5°; N10-C11-N13-C14 -1°, 0.206
4: C2-N3-O4-H25 178°; C1-C2-C5-N6 -64°; C7-C9-N10-C11 170°; C9-N10-C11-O12 144°; N10-C11-N13-C14 -22°, 0.269